Calculated positions (Å) and forces (eV/Å, ±0.009), distorted molecules. Atoms in the order of the SMILES, hydrogens last

OB(O)[C@H]1CC[C@H](Br)C1

Energy above the relaxed shape: 6.825 eV

19
positions, forces
O 2.193 -0.984 -0.017 -0.104 1.082 1.438
B 1.478 -0.193 0.944 2.288 -1.647 -2.128
O 2.347 0.544 1.693 -3.156 2.164 2.586
C -0.078 -0.152 0.932 -0.673 -3.257 1.331
C -0.589 1.101 0.263 -3.467 1.696 8.067
C -0.787 0.885 -1.146 4.982 10.041 -1.080
C -0.664 -0.441 -1.359 -12.317 -1.516 8.585
Br -2.620 -0.844 -2.390 1.385 -0.097 0.496
C -0.721 -1.350 0.024 -3.747 5.828 0.123
H 3.153 -0.805 0.149 -1.268 -0.343 -0.381
H 1.698 1.094 2.309 2.519 -1.440 -1.577
H -0.526 -0.295 2.016 1.050 0.599 -1.964
H 0.046 1.987 0.970 -1.963 -1.593 -3.079
H -1.701 1.111 0.667 1.819 0.696 -0.020
H 0.307 1.463 -1.300 -1.672 -1.647 -1.446
H -1.412 1.733 -1.614 0.378 -2.311 0.387
H -0.134 -0.824 -1.918 9.391 -6.221 -10.266
H -0.204 -2.245 -0.168 0.232 -1.235 0.392
H -2.066 -1.316 0.435 4.319 -0.797 -1.463

CC(=O)[C@H]1C[C@@H]1/C=C\CC(=O)O

Energy above the relaxed shape: 0.166 eV

24
positions, forces
C -1.352 -2.489 0.699 -0.006 0.012 0.001
C -0.609 -2.043 -0.527 0.012 0.002 0.031
O -0.952 -2.354 -1.651 -0.013 -0.004 -0.026
C 0.583 -1.182 -0.301 -0.004 0.002 0.032
C 1.749 -1.348 -1.250 0.017 -0.009 -0.013
C 0.888 -0.143 -1.367 -0.035 -0.010 -0.005
C 1.404 1.188 -0.955 0.117 0.117 0.007
C 0.676 2.127 -0.344 1.092 2.231 0.632
C -0.770 1.953 0.029 0.021 0.093 0.041
C -0.906 1.762 1.516 -0.006 -0.004 0.030
O -1.188 0.730 2.070 0.008 0.023 -0.022
O -0.645 2.898 2.191 -0.007 -0.002 -0.025
H -1.652 -1.615 1.279 -0.001 -0.011 -0.010
H -0.686 -3.077 1.333 0.007 -0.006 0.000
H -2.216 -3.083 0.417 0.002 0.004 0.005
H 0.800 -0.906 0.721 -0.004 -0.006 -0.009
H 2.736 -1.221 -0.831 -0.002 -0.005 0.003
H 1.635 -2.117 -1.999 -0.001 0.017 0.006
H 0.183 -0.165 -2.190 -0.008 0.003 -0.004
H 2.441 1.408 -1.183 -0.023 -0.009 0.010
H 1.183 3.162 -0.047 -1.182 -2.411 -0.686
H -1.201 1.084 -0.457 0.015 -0.009 -0.016
H -1.334 2.843 -0.253 0.000 -0.012 -0.002
H -0.723 2.684 3.129 0.002 -0.007 0.023

O=C(COC(F)(F)F)C[C@H](O)CCl

Energy above the relaxed shape: 3.706 eV

21
positions, forces
O 0.191 -2.013 -0.944 -1.193 3.151 1.575
C -0.216 -1.073 -0.173 2.982 -3.450 -1.654
C -1.164 -1.515 0.777 -2.688 0.977 5.206
O -1.772 -0.410 1.829 2.150 -1.053 -3.321
C -2.827 0.230 1.318 -0.138 -5.008 -2.682
F -2.769 0.559 -0.078 0.115 -0.686 2.620
F -3.039 1.233 1.986 -1.245 4.165 1.906
F -3.888 -0.664 1.455 0.247 1.272 -0.868
C 0.461 0.193 0.088 2.237 -1.246 -5.490
C 1.613 0.265 -1.164 1.833 3.694 6.445
O 2.715 -0.618 -0.897 -1.448 1.167 -0.921
C 2.364 1.598 -0.974 -4.226 -0.783 -11.151
Cl 1.214 3.012 -1.280 0.181 -0.399 -0.057
H -1.984 -2.039 0.434 -1.810 -0.741 -1.198
H -0.810 -2.143 1.590 0.947 -0.081 -0.420
H 0.907 0.170 1.023 0.669 0.357 1.819
H -0.247 0.925 -0.133 -0.899 1.767 0.334
H 1.070 0.309 -2.029 -0.795 -0.915 -2.655
H 2.182 -1.340 -1.125 -0.044 -3.318 -0.232
H 2.617 1.784 -0.129 3.460 1.569 10.123
H 3.146 1.760 -1.737 -0.334 -0.441 0.621

CS(=O)(=O)OCCB(O)O

Energy above the relaxed shape: 0.424 eV

19
positions, forces
C -0.240 1.981 2.211 -1.710 -1.256 -1.751
S 0.950 1.168 1.240 -1.036 -5.488 0.383
O 2.103 1.901 0.992 1.529 2.051 -0.576
O 1.205 -0.191 1.788 -0.845 2.356 -0.698
O 0.065 0.922 -0.092 0.951 0.841 0.937
C 0.784 0.206 -1.138 -0.272 -1.062 0.331
C -0.231 -0.730 -1.722 -0.459 -0.886 -0.832
B -0.868 -1.881 -0.816 0.781 0.698 1.221
O -1.832 -2.691 -1.278 -0.569 -0.574 -0.330
O -0.528 -2.129 0.478 1.002 1.009 0.180
H -1.150 1.318 2.251 1.111 0.672 0.205
H 0.204 2.181 3.127 0.648 0.213 1.748
H -0.481 2.878 1.691 -0.226 0.773 -0.257
H 1.612 -0.392 -0.733 -0.148 0.433 0.204
H 1.169 0.900 -1.857 0.144 0.549 -0.191
H -1.056 -0.174 -2.167 -0.090 0.268 0.021
H 0.200 -1.262 -2.586 0.182 0.212 0.147
H -2.062 -2.517 -2.181 -0.192 0.016 -0.460
H 0.137 -1.494 0.853 -0.802 -0.825 -0.286